Relaxed molecules: computed positions (Å); atoms in the order of the SMILES, hydrogens last

## C#CC[C@@H](Cl)c1ccc(F)cc1

Bonds of each atom but hydrogen, with their lengths:
C1: C2 1.205, H13 1.061
C2: C1 1.205, C3 1.460
C3: C2 1.460, C4 1.530, H14 1.090, H15 1.089
C4: C3 1.530, Cl5 1.801, C6 1.501, H16 1.087
Cl5: C4 1.801
C6: C4 1.501, C7 1.391, C12 1.395
C7: C6 1.391, C8 1.392, H17 1.080
C8: C7 1.392, C9 1.380, H18 1.079
C9: C8 1.380, F10 1.343, C11 1.385
F10: C9 1.343
C11: C9 1.385, C12 1.387, H19 1.079
C12: C6 1.395, C11 1.387, H20 1.082

Triple bond: C1#C2
Aromatic bonds: C6:C7, C6:C12, C7:C8, C8:C9, C9:C11, C11:C12

C1: at (3.226, 0.201, -0.182)
C2: at (2.364, -0.122, -0.960)
C3: at (1.293, -0.474, -1.888)
C4: at (0.056, 0.393, -1.642)
Cl5: at (-1.147, 0.013, -2.927)
C6: at (-0.545, 0.202, -0.280)
C7: at (-0.540, 1.253, 0.631)
C8: at (-1.053, 1.088, 1.914)
C9: at (-1.567, -0.145, 2.260)
F10: at (-2.067, -0.316, 3.495)
C11: at (-1.592, -1.213, 1.378)
C12: at (-1.076, -1.029, 0.104)
H13: at (3.989, 0.471, 0.504)
H14: at (1.024, -1.524, -1.770)
H15: at (1.628, -0.335, -2.915)
H16: at (0.312, 1.439, -1.787)
H17: at (-0.131, 2.210, 0.341)
H18: at (-1.058, 1.894, 2.632)
H19: at (-2.011, -2.157, 1.692)
H20: at (-1.105, -1.847, -0.603)

## O=C(CC(F)F)SCC1CC1

Bonds of each atom but hydrogen, with their lengths:
O1: C2 1.210
C2: O1 1.210, C3 1.514, S7 1.759
C3: C2 1.514, C4 1.507, H12 1.089, H13 1.091
C4: C3 1.507, F5 1.357, F6 1.358, H14 1.086
F5: C4 1.357
F6: C4 1.358
S7: C2 1.759, C8 1.812
C8: S7 1.812, C9 1.499, H15 1.089, H16 1.090
C9: C8 1.499, C10 1.504, C11 1.501, H17 1.081
C10: C9 1.504, C11 1.505, H18 1.080, H19 1.079
C11: C9 1.501, C10 1.505, H20 1.080, H21 1.079

Double bond: O1=C2

O1: at (0.677, 1.130, 0.434)
C2: at (0.884, 0.011, 0.845)
C3: at (1.359, -0.250, 2.259)
C4: at (2.431, 0.735, 2.649)
F5: at (3.560, 0.482, 1.939)
F6: at (2.737, 0.571, 3.962)
S7: at (0.658, -1.460, -0.093)
C8: at (-0.012, -0.772, -1.629)
C9: at (-1.511, -0.769, -1.667)
C10: at (-2.202, 0.257, -2.522)
C11: at (-2.260, 0.360, -1.022)
H12: at (1.741, -1.263, 2.379)
H13: at (0.505, -0.115, 2.924)
H14: at (2.150, 1.771, 2.481)
H15: at (0.410, -1.376, -2.431)
H16: at (0.384, 0.241, -1.706)
H17: at (-1.973, -1.745, -1.618)
H18: at (-1.579, 0.967, -3.045)
H19: at (-3.094, -0.042, -3.050)
H20: at (-1.672, 1.134, -0.552)
H21: at (-3.197, 0.130, -0.538)

## CS[C@@H]1CC[C@@H](CO)C1=O

Bonds of each atom but hydrogen, with their lengths:
C1: S2 1.801, H11 1.086, H12 1.088, H13 1.088
S2: C1 1.801, C3 1.808
C3: S2 1.808, C4 1.535, C9 1.522, H14 1.092
C4: C3 1.535, C5 1.536, H15 1.091, H16 1.086
C5: C4 1.536, C6 1.529, H17 1.087, H18 1.093
C6: C5 1.529, C7 1.517, C9 1.517, H19 1.096
C7: C6 1.517, O8 1.412, H20 1.089, H21 1.096
O8: C7 1.412, H22 0.964
C9: C3 1.522, C6 1.517, O10 1.212
O10: C9 1.212

Double bond: C9=O10

C1: at (-1.769, 0.857, 2.763)
S2: at (-1.083, 1.840, 1.419)
C3: at (0.290, 0.785, 0.900)
C4: at (1.138, 1.507, -0.156)
C5: at (1.450, 0.434, -1.210)
C6: at (0.170, -0.400, -1.270)
C7: at (0.284, -1.779, -1.893)
O8: at (-0.956, -2.453, -1.917)
C9: at (-0.224, -0.461, 0.194)
O10: at (-0.789, -1.386, 0.737)
H11: at (-2.104, -0.111, 2.402)
H12: at (-2.616, 1.418, 3.152)
H13: at (-1.032, 0.727, 3.553)
H14: at (0.867, 0.490, 1.779)
H15: at (0.549, 2.303, -0.614)
H16: at (2.027, 1.960, 0.273)
H17: at (1.725, 0.860, -2.172)
H18: at (2.278, -0.196, -0.874)
H19: at (-0.612, 0.166, -1.788)
H20: at (0.617, -1.696, -2.927)
H21: at (1.036, -2.359, -1.346)
H22: at (-1.247, -2.506, -1.000)

## O=C(O)CC=C=C[SiH3]

Bonds of each atom but hydrogen, with their lengths:
O1: C2 1.202
C2: O1 1.202, O3 1.348, C4 1.506
O3: C2 1.348, H9 0.966
C4: C2 1.506, C5 1.500, H10 1.092, H11 1.088
C5: C4 1.500, C6 1.307, H12 1.083
C6: C5 1.307, C7 1.310
C7: C6 1.310, Si8 1.858, H13 1.086
Si8: C7 1.858, H14 1.476, H15 1.476, H16 1.473

Double bonds: O1=C2, C5=C6, C6=C7

O1: at (2.453, -1.494, -0.769)
C2: at (1.865, -1.724, 0.254)
O3: at (1.834, -2.947, 0.821)
C4: at (1.105, -0.723, 1.084)
C5: at (0.920, 0.583, 0.370)
C6: at (-0.239, 1.178, 0.267)
C7: at (-1.412, 1.744, 0.123)
Si8: at (-2.476, 1.366, -1.352)
H9: at (2.358, -3.524, 0.251)
H10: at (1.678, -0.587, 2.004)
H11: at (0.151, -1.158, 1.374)
H12: at (1.795, 1.041, -0.075)
H13: at (-1.742, 2.445, 0.884)
H14: at (-3.773, 0.813, -0.916)
H15: at (-2.742, 2.598, -2.120)
H16: at (-1.775, 0.388, -2.201)

## C=C(C)/C(O)=C/C(=O)CCO

Bonds of each atom but hydrogen, with their lengths:
C1: C2 1.338, H12 1.081, H13 1.078
C2: C1 1.338, C3 1.502, C4 1.471
C3: C2 1.502, H14 1.090, H15 1.087, H16 1.089
C4: C2 1.471, O5 1.327, C6 1.367
O5: C4 1.327, H17 0.990
C6: C4 1.367, C7 1.440, H18 1.077
C7: C6 1.440, O8 1.243, C9 1.509
O8: C7 1.243
C9: C7 1.509, C10 1.519, H19 1.092, H20 1.093
C10: C9 1.519, O11 1.413, H21 1.088, H22 1.094
O11: C10 1.413, H23 0.962

Double bonds: C1=C2, C4=C6, C7=O8

C1: at (-0.085, 3.263, -1.837)
C2: at (-0.622, 2.300, -1.079)
C3: at (-2.023, 2.386, -0.545)
C4: at (0.178, 1.111, -0.747)
O5: at (1.399, 1.087, -1.267)
C6: at (-0.284, 0.098, 0.046)
C7: at (0.542, -1.038, 0.364)
O8: at (1.698, -1.155, -0.079)
C9: at (-0.030, -2.107, 1.263)
C10: at (1.014, -3.113, 1.716)
O11: at (1.519, -3.878, 0.641)
H12: at (-0.655, 4.146, -2.090)
H13: at (0.923, 3.180, -2.210)
H14: at (-2.633, 1.555, -0.900)
H15: at (-2.487, 3.313, -0.872)
H16: at (-2.035, 2.363, 0.544)
H17: at (1.813, 0.243, -0.957)
H18: at (-1.278, 0.149, 0.457)
H19: at (-0.501, -1.623, 2.121)
H20: at (-0.823, -2.619, 0.712)
H21: at (0.566, -3.817, 2.414)
H22: at (1.823, -2.592, 2.237)
H23: at (1.976, -3.252, 0.071)

## C#C[C@@H](C=C)N/C=C/S(C)(=O)=O

Bonds of each atom but hydrogen, with their lengths:
C1: C2 1.205, H13 1.061
C2: C1 1.205, C3 1.471
C3: C2 1.471, C4 1.506, N6 1.452, H14 1.095
C4: C3 1.506, C5 1.329, H15 1.083
C5: C4 1.329, H16 1.081, H17 1.080
N6: C3 1.452, C7 1.360, H18 1.005
C7: N6 1.360, C8 1.345, H19 1.082
C8: C7 1.345, S9 1.732, H20 1.080
S9: C8 1.732, C10 1.768, O11 1.436, O12 1.436
C10: S9 1.768, H21 1.088, H22 1.086, H23 1.087
O11: S9 1.436
O12: S9 1.436

Double bonds: C4=C5, C7=C8, S9=O11, S9=O12
Triple bond: C1#C2

C1: at (-1.997, -0.160, 1.852)
C2: at (-1.252, 0.613, 1.304)
C3: at (-0.325, 1.536, 0.632)
C4: at (-0.188, 2.861, 1.335)
C5: at (-0.788, 3.186, 2.476)
N6: at (1.000, 0.965, 0.465)
C7: at (1.232, -0.086, -0.366)
C8: at (0.356, -0.626, -1.232)
S9: at (0.915, -1.856, -2.316)
C10: at (0.139, -3.334, -1.734)
O11: at (2.331, -2.017, -2.136)
O12: at (0.379, -1.589, -3.621)
H13: at (-2.655, -0.840, 2.332)
H14: at (-0.710, 1.726, -0.375)
H15: at (0.466, 3.562, 0.832)
H16: at (-0.636, 4.160, 2.919)
H17: at (-1.444, 2.494, 2.983)
H18: at (1.629, 1.081, 1.240)
H19: at (2.239, -0.481, -0.339)
H20: at (-0.676, -0.329, -1.346)
H21: at (0.420, -4.121, -2.431)
H22: at (0.502, -3.554, -0.734)
H23: at (-0.939, -3.193, -1.739)